Reaction enthalpies from bond strengths, calculated (isolated molecules, 298.15 K, bond dissociation enthalpies in kcal/mol, ±0.6 kcal/mol)

CCc1cccc(CCBr)c1 + CCl -> C + CCc1cc(CCBr)ccc1Cl; broken H-C in CCc1cccc(CCBr)c1 112.9, C-Cl in CCl 83.6; formed H-C in C 104.7, C-Cl in CCc1cc(CCBr)ccc1Cl 97.5; ΔH 196.5 - 202.2 = -5.7 kcal/mol

CCc1cccc(CCC(C)=O)c1 + BrBr -> CC(=O)CCc1cccc(Br)c1 + CCBr; broken C-C in CCc1cccc(CCC(C)=O)c1 102.2, Br-Br in BrBr 46.0; formed C-Br in CC(=O)CCc1cccc(Br)c1 82.3, C-Br in CCBr 70.9; ΔH 148.2 - 153.2 = -5.0 kcal/mol

CCc1cccc(CCC(C)C)c1 + BrBr -> CCc1cccc(CCBr)c1 + CC(C)Br; broken C-C in CCc1cccc(CCC(C)C)c1 88.1, Br-Br in BrBr 46.0; formed C-Br in CCc1cccc(CCBr)c1 71.9, C-Br in CC(C)Br 71.2; ΔH 134.1 - 143.1 = -9.0 kcal/mol

CCc1cccc(CCC(F)(F)F)c1 + ClCl -> CCCl + FC(F)(F)CCc1cccc(Cl)c1; broken C-C in CCc1cccc(CCC(F)(F)F)c1 102.4, Cl-Cl in ClCl 57.8; formed C-Cl in CCCl 84.7, C-Cl in FC(F)(F)CCc1cccc(Cl)c1 96.9; ΔH 160.2 - 181.6 = -21.4 kcal/mol